**Calculated deprotonation enthalpies of CC(=O)NCOC(C)=O (isolated molecules, 298.15 K, machine-learned potential, ±2 kJ/mol)**

ion formed: atom | deprotonation enthalpy (kJ/mol)
- CC(=O)[N-]COC(C)=O: N | 1479.0
- [CH2-]C(=O)OCNC(C)=O: C | 1514.0
- [CH2-]C(=O)NCOC(C)=O: C | 1546.5